Calculated conformers (gas phase, atoms numbered as in the SMILES, hydrogens last, ±0.1 kcal/mol)

O=C(O)C(F)(F)c1ccc(Nc2ccccc2)c(CO)c1

| conformer | shape | energy above the lowest (kcal/mol) |
| --- | --- | --- |
| 1 | O1-C2-O3-H22 0°; O1-C2-C4-F5 -143°; C2-C4-C7-C8 -81°; C9-C10-N11-C12 8°; C10-N11-C12-C13 -138°; hydrogen bond N11-H···O20 2.08 Å | 0.00 |
| 2 | O1-C2-O3-H22 -1°; O1-C2-C4-F5 -26°; C2-C4-C7-C8 92°; C9-C10-N11-C12 8°; C10-N11-C12-C13 -135°; hydrogen bond N11-H···O20 2.06 Å | 1.16 |
| 3 | O1-C2-O3-H22 -1°; O1-C2-C4-F5 -141°; C2-C4-C7-C8 -85°; C9-C10-N11-C12 6°; C10-N11-C12-C13 50°; hydrogen bond N11-H···O20 2.06 Å | 1.33 |
| 4 | O1-C2-O3-H22 0°; O1-C2-C4-F5 142°; C2-C4-C7-C8 80°; C9-C10-N11-C12 -18°; C10-N11-C12-C13 -38°; hydrogen bond N11-H···O20 2.08 Å | 2.23 |
| 5 | O1-C2-O3-H22 -1°; O1-C2-C4-F5 -29°; C2-C4-C7-C8 -84°; C9-C10-N11-C12 -106°; C10-N11-C12-C13 -2° | 3.61 |

O=C(O)C(F)(F)c1ccc2nnc(CO)nc2c1

| conformer | shape | energy above the lowest (kcal/mol) |
| --- | --- | --- |
| 1 | O1-C2-O3-H19 0°; O1-C2-C4-F5 -32°; C2-C4-C7-C8 -76°; N12-C13-C14-O15 178°; C13-C14-O15-H24 2°; hydrogen bond O15-H···N16 2.06 Å | 0.00 |
| 2 | O1-C2-O3-H19 0°; O1-C2-C4-F5 -27°; C2-C4-C7-C8 -78°; N12-C13-C14-O15 180°; C13-C14-O15-H24 1°; hydrogen bond O15-H···N16 2.06 Å | 0.01 |
| 3 | O1-C2-O3-H19 0°; O1-C2-C4-F5 20°; C2-C4-C7-C8 -87°; N12-C13-C14-O15 180°; C13-C14-O15-H24 1°; hydrogen bond O15-H···N16 2.06 Å | 0.18 |
| 4 | O1-C2-O3-H19 0°; O1-C2-C4-F5 -148°; C2-C4-C7-C8 -71°; N12-C13-C14-O15 15°; C13-C14-O15-H24 -20°; hydrogen bond O15-H···N12 2.07 Å | 0.76 |
| 5 | O1-C2-O3-H19 0°; O1-C2-C4-F5 19°; C2-C4-C7-C8 -86°; N12-C13-C14-O15 4°; C13-C14-O15-H24 -6°; hydrogen bond O15-H···N12 2.03 Å | 1.01 |

O=C(O)C(F)(F)c1ccccc1CCO

| conformer | shape | energy above the lowest (kcal/mol) |
| --- | --- | --- |
| 1 | O1-C2-O3-H16 0°; O1-C2-C4-F5 134°; C2-C4-C7-C8 -102°; C11-C12-C13-C14 -84°; C12-C13-C14-O15 66° | 0.00 |
| 2 | O1-C2-O3-H16 -1°; O1-C2-C4-F5 -148°; C2-C4-C7-C8 -89°; C11-C12-C13-C14 -87°; C12-C13-C14-O15 62° | 0.33 |
| 3 | O1-C2-O3-H16 1°; O1-C2-C4-F5 21°; C2-C4-C7-C8 -101°; C11-C12-C13-C14 -82°; C12-C13-C14-O15 179° | 0.92 |
| 4 | O1-C2-O3-H16 0°; O1-C2-C4-F5 137°; C2-C4-C7-C8 -99°; C11-C12-C13-C14 16°; C12-C13-C14-O15 -71° | 1.51 |
| 5 | O1-C2-O3-H16 -1°; O1-C2-C4-F5 -146°; C2-C4-C7-C8 -88°; C11-C12-C13-C14 -87°; C12-C13-C14-O15 65° | 1.88 |